Isomers (computed, gas phase, 298.15 K):

**C12H18O4 (±3 kJ/mol)**

| isomer | relative enthalpy (kJ/mol) |
| --- | --- |
| COCC(OC)(OC)c1ccc(OC)cc1 | 104.5 |
| COc1ccc(C(CCO)(OC)OC)cc1 | 55.1 |
| COc1ccc([C@](O)(CCCO)OC)cc1 | 7.0 |
| COc1ccc(C[C@](O)(CCO)OC)cc1 | 0.0 |

**C13H18 (±1 kJ/mol)**

| isomer | relative enthalpy (kJ/mol) |
| --- | --- |
| CC(C)/C=C\CCc1ccccc1 | 0.5 |
| CC(C)/C=C/CCc1ccccc1 | 0.0 |

**C13H15FO2S (±1.1 kJ/mol)**

| isomer | relative enthalpy (kJ/mol) |
| --- | --- |
| CS(=O)(=O)[C@H]1CCC=C[C@H]1c1ccc(F)cc1 | 3.0 |
| CS(=O)(=O)[C@H]1CCC=C[C@@H]1c1ccc(F)cc1 | 0.0 |

**C5H8N2 (±0.7 kJ/mol)**

| isomer | relative enthalpy (kJ/mol) |
| --- | --- |
| N#C[C@H]1CC[C@@H]1N | 0.6 |
| N#C[C@H]1CC[C@H]1N | 0.0 |

**C11H17N3O3S (±1.2 kJ/mol)**

| isomer | relative enthalpy (kJ/mol) |
| --- | --- |
| C=CC(=O)[C@H]1CCO[C@H]2[C@H]1[C@H](N)SCN2/C=N\O | 30.3 |
| C=CC(=O)[C@H]1CCO[C@H]2[C@@H]1[C@H](N)SCN2/C=N\O | 10.5 |
| C=CC(=O)[C@H]1CCO[C@H]2[C@H]1[C@@H](N)SCN2/C=N/O | 6.0 |
| C=CC(=O)[C@H]1CCO[C@H]2[C@@H]1[C@H](N)SCN2/C=N/O | 0.0 |

**C6H10N2OS (±0.8 kJ/mol)**

| isomer | relative enthalpy (kJ/mol) |
| --- | --- |
| C=C[C@H](S)N/C=C/C(N)=O | 13.3 |
| C=C[C@H](S)N/C=C\C(N)=O | 0.0 |